Computed conformers (gas phase, atoms numbered as in the SMILES, hydrogens last, from a machine-learned potential, ±0.004 eV)

CN(C)c1ccc(C(N)=O)cc1

conformer: shape, energy above the lowest (eV)
1: C1-N2-C4-C5 165°; C6-C7-C8-N9 16°; C7-C8-N9-H21 25°, 0.000
2: C1-N2-C4-C5 -15°; C6-C7-C8-N9 167°; C7-C8-N9-H21 -171°, 0.003

CN(C)c1ccc(N(C)C)cc1

1: C1-N2-C4-C5 -27°; C6-C7-N8-C9 174°, 0.000
2: C1-N2-C4-C5 -20°; C6-C7-N8-C9 23°, 0.003

COC(=O)c1ccc(-c2ccc(OC)cc2)cc1

1: C1-O2-C3-O4 0°; O2-C3-C5-C6 180°; C7-C8-C9-C10 -37°; C11-C12-O13-C14 1°, 0.000
2: C1-O2-C3-O4 0°; O2-C3-C5-C6 -178°; C7-C8-C9-C10 144°; C11-C12-O13-C14 1°, 0.001
3: C1-O2-C3-O4 0°; O2-C3-C5-C6 178°; C7-C8-C9-C10 141°; C11-C12-O13-C14 93°, 0.142

COC(=O)c1ccc(B(O)O)cc1

1: C1-O2-C3-O4 0°; O2-C3-C5-C6 2°; C7-C8-B9-O10 -175°; C8-B9-O10-H19 1°; C8-B9-O11-H20 -180°, 0.000
2: C1-O2-C3-O4 0°; O2-C3-C5-C6 0°; C7-C8-B9-O10 180°; C8-B9-O10-H19 -180°; C8-B9-O11-H20 179°, 0.081

COC(=O)c1ccc(CC(=O)O)cc1

1: C1-O2-C3-O4 1°; O2-C3-C5-C6 1°; C7-C8-C9-C10 88°; C8-C9-C10-O11 -95°; C9-C10-O12-H22 -177°, 0.000
2: C1-O2-C3-O4 1°; O2-C3-C5-C6 -1°; C7-C8-C9-C10 96°; C8-C9-C10-O11 95°; C9-C10-O12-H22 176°, 0.002
3: C1-O2-C3-O4 0°; O2-C3-C5-C6 -178°; C7-C8-C9-C10 111°; C8-C9-C10-O11 11°; C9-C10-O12-H22 -178°, 0.011
4: C1-O2-C3-O4 1°; O2-C3-C5-C6 0°; C7-C8-C9-C10 118°; C8-C9-C10-O11 15°; C9-C10-O12-H22 -178°, 0.013

COC(=O)c1ccc(CCO)cc1

1: C1-O2-C3-O4 -1°; O2-C3-C5-C6 1°; C7-C8-C9-C10 95°; C8-C9-C10-O11 -63°; C9-C10-O11-H23 61°, 0.000
2: C1-O2-C3-O4 0°; O2-C3-C5-C6 179°; C7-C8-C9-C10 88°; C8-C9-C10-O11 179°; C9-C10-O11-H23 -180°, 0.044
3: C1-O2-C3-O4 0°; O2-C3-C5-C6 -2°; C7-C8-C9-C10 82°; C8-C9-C10-O11 -67°; C9-C10-O11-H23 173°, 0.052
4: C1-O2-C3-O4 0°; O2-C3-C5-C6 178°; C7-C8-C9-C10 82°; C8-C9-C10-O11 -68°; C9-C10-O11-H23 173°, 0.055
5: C1-O2-C3-O4 0°; O2-C3-C5-C6 -180°; C7-C8-C9-C10 88°; C8-C9-C10-O11 64°; C9-C10-O11-H23 69°, 0.083